Computed conformers of CC(=O)N[C@H]1CC[C@H]2NCCC[C@H]2N[C@@H]2NCC[C@@H]21 (isolated molecules, atoms numbered as in the SMILES, hydrogens last, ±0.1 kcal/mol)

conformer: shape | ΔE (kcal/mol)
1: C1-C2-N4-C5 179°; C2-N4-C5-C6 103°; C7 on C8 equatorial; N14 on C13 axial | 0.00
2: C1-C2-N4-C5 -179°; C2-N4-C5-C6 79°; C7 on C8 equatorial; N14 on C13 axial | 0.97
3: C1-C2-N4-C5 -180°; C2-N4-C5-C6 -68°; C7 on C8 equatorial; N14 on C13 axial | 1.34
4: C1-C2-N4-C5 -178°; C2-N4-C5-C6 120°; C7 on C8 equatorial; N14 on C13 axial | 3.40
5: C1-C2-N4-C5 -4°; C2-N4-C5-C6 126°; C7 on C8 equatorial; N14 on C13 axial | 3.70